Calculated positions (Å), relaxed molecules. Atoms in the order of the SMILES, hydrogens last

N#CCC/C=C/Cc1ccccc1

{"atoms": ["N", "C", "C", "C", "C", "C", "C", "C", "C", "C", "C", "C", "C", "H", "H", "H", "H", "H", "H", "H", "H", "H", "H", "H", "H", "H"],
 "positions": [[1.9, 3.435, 1.504], [2.441, 2.468, 1.174], [3.115, 1.25, 0.726], [2.631, 0.813, -0.665], [1.182, 0.442, -0.657], [0.242, 1.121, -1.314], [-1.231, 0.812, -1.303], [-1.607, -0.349, -0.425], [-1.631, -1.647, -0.931], [-1.932, -2.726, -0.107], [-2.213, -2.519, 1.239], [-2.192, -1.226, 1.753], [-1.889, -0.151, 0.926], [4.189, 1.437, 0.719], [2.922, 0.465, 1.457], [2.812, 1.615, -1.38], [3.239, -0.042, -0.967], [0.899, -0.412, -0.05], [0.537, 1.98, -1.908], [-1.558, 0.622, -2.328], [-1.765, 1.707, -0.976], [-1.411, -1.812, -1.979], [-1.949, -3.726, -0.515], [-2.449, -3.355, 1.88], [-2.413, -1.055, 2.798], [-1.868, 0.853, 1.33]]}

CC#CC[C@H](C#N)[S@](C)=O

{"atoms": ["C", "C", "C", "C", "C", "C", "N", "S", "C", "O", "H", "H", "H", "H", "H", "H", "H", "H", "H"],
 "positions": [[-1.177, -3.855, 0.053], [-0.576, -2.533, 0.206], [-0.069, -1.447, 0.336], [0.496, -0.108, 0.469], [-0.534, 0.957, 0.073], [-0.806, 1.003, -1.354], [-0.976, 1.099, -2.495], [-0.042, 2.646, 0.655], [1.427, 2.842, -0.358], [0.42, 2.447, 2.045], [-1.705, -4.145, 0.959], [-0.412, -4.602, -0.15], [-1.885, -3.86, -0.773], [0.787, 0.093, 1.501], [1.383, -0.017, -0.157], [-1.465, 0.777, 0.61], [1.163, 2.767, -1.411], [1.805, 3.838, -0.137], [2.165, 2.097, -0.07]]}

FC[C@H](Cl)CCOC(F)(F)F

{"atoms": ["F", "C", "C", "Cl", "C", "C", "O", "C", "F", "F", "F", "H", "H", "H", "H", "H", "H", "H"],
 "positions": [[2.289, 0.291, 2.553], [2.435, 0.497, 1.195], [1.09, 0.669, 0.536], [0.363, 2.226, 1.045], [0.146, -0.479, 0.848], [-1.161, -0.403, 0.1], [-0.837, -0.444, -1.304], [-1.887, -0.383, -2.131], [-2.603, 0.735, -1.973], [-1.442, -0.421, -3.373], [-2.734, -1.405, -1.957], [3.058, 1.377, 1.049], [2.929, -0.382, 0.777], [1.246, 0.753, -0.538], [-0.061, -0.494, 1.917], [0.652, -1.412, 0.593], [-1.796, -1.252, 0.345], [-1.686, 0.525, 0.317]]}

CC(=O)C[C@H](O)/C=C\C(=O)[C@H]1CO1

{"atoms": ["C", "C", "O", "C", "C", "O", "C", "C", "C", "O", "C", "C", "O", "H", "H", "H", "H", "H", "H", "H", "H", "H", "H", "H", "H"],
 "positions": [[-0.471, -2.246, 3.051], [0.189, -2.338, 1.704], [0.33, -3.402, 1.134], [0.66, -1.038, 1.092], [0.992, -1.183, -0.391], [2.082, -2.069, -0.581], [1.413, 0.126, -0.981], [0.629, 1.149, -1.356], [-0.84, 1.137, -1.263], [-1.486, 0.257, -0.719], [-1.577, 2.298, -1.856], [-1.165, 3.668, -1.52], [-0.887, 3.115, -2.8], [-0.616, -3.237, 3.466], [-1.436, -1.75, 2.936], [0.127, -1.634, 3.726], [-0.11, -0.28, 1.24], [1.552, -0.715, 1.639], [0.1, -1.551, -0.904], [1.781, -2.919, -0.242], [2.484, 0.22, -1.112], [1.08, 2.024, -1.801], [-2.618, 2.1, -2.074], [-0.299, 3.82, -0.887], [-1.917, 4.446, -1.505]]}